A distorted molecule: calculated positions (Å) and forces (eV/Å, ±0.009); atoms in the order of the SMILES, hydrogens last

N#CC[C@@H](F)Oc1ccccc1:

Energy above the relaxed shape: 0.292 eV

20
positions, forces
N -1.854 -2.011 -3.123 0.023 0.028 -0.002
C -1.208 -1.052 -3.118 -0.026 -0.027 0.000
C -0.373 0.146 -3.100 -0.017 0.006 -0.002
C 0.369 0.279 -1.785 0.001 -0.002 -0.038
F 1.230 1.352 -1.917 0.024 0.020 -0.007
O -0.551 0.520 -0.797 0.174 0.037 -0.196
C -0.161 0.289 0.510 -1.697 -0.205 0.381
C -1.269 0.024 1.377 6.620 0.118 2.511
C -0.883 -0.210 2.740 -1.135 0.165 -1.370
C 0.440 -0.188 3.173 -0.162 0.057 -0.300
C 1.454 0.083 2.265 0.041 -0.002 0.018
C 1.164 0.333 0.925 -0.260 -0.059 0.135
H -0.995 1.030 -3.234 0.012 -0.012 0.006
H 0.348 0.099 -3.913 0.003 -0.003 -0.006
H 0.983 -0.594 -1.552 -0.004 0.004 -0.005
H -2.206 -0.001 1.045 -3.561 -0.096 -1.256
H -1.680 -0.420 3.438 0.045 -0.027 0.152
H 0.675 -0.376 4.210 -0.037 -0.002 -0.004
H 2.483 0.115 2.594 -0.004 0.000 0.000
H 1.954 0.580 0.233 -0.041 0.002 -0.017